**Reaction enthalpies from bond strengths, computed (gas phase, 298.15 K, bond dissociation enthalpies in kcal/mol, ±0.6 kcal/mol)**

CN(C)C(NC(=O)c1ccccc1)C1CC1 + CCl → CN(C)C + O=C(NC(Cl)C1CC1)c1ccccc1: ΔH 1.1 kcal/mol
  broken: N-C in CN(C)C(NC(=O)c1ccccc1)C1CC1 74.2, C-Cl in CCl 83.6
  formed: N-C in CN(C)C 78.8, C-Cl in O=C(NC(Cl)C1CC1)c1ccccc1 77.9

CCOc1cn[nH]c1 + ClCl → CCl + ClCOc1cn[nH]c1: ΔH -19.9 kcal/mol
  broken: C-C in CCOc1cn[nH]c1 88.9, Cl-Cl in ClCl 57.8
  formed: C-Cl in CCl 83.6, C-Cl in ClCOc1cn[nH]c1 83.0